## Enthalpies of isomers of C8H12O2, calculated (gas phase, 298.15 K, from a machine-learned potential, ±0.8 kJ/mol)

| isomer | relative enthalpy (kJ/mol) |
| --- | --- |
| CC#CC[C@H](CO)[C@@H]1CO1 | 0 |
| CC#CC[C@H](CO)[C@H]1CO1 | 1 |